# Bond strengths, calculated (isolated molecules, 298.15 K, ±2 kJ/mol)

## COc1ccc(C2OC2C(F)F)cc1

bond  radicals formed                                   bond dissociation enthalpy (kJ/mol)
C-F   COc1ccc(C2OC2[CH]F)cc1 + [F] (fluorine atom)      489.5
C-H   COc1c[c]c(C2OC2C(F)F)cc1 + [H] (hydrogen atom)    473.3
C-H   COc1[c]cc(C2OC2C(F)F)cc1 + [H] (hydrogen atom)    471.6
C-C   COc1cc[c]cc1 + FC(F)C1[CH]O1                      463.7
C-H   COc1ccc(C2O[C]2C(F)F)cc1 + [H] (hydrogen atom)    434.9
C-O   C[O] (methoxy radical) + FC(F)C1OC1c1cc[c]cc1     427.6
C-H   COc1ccc(C2OC2[C](F)F)cc1 + [H] (hydrogen atom)    420.0
C-C   COc1ccc(C2[CH]O2)cc1 + F[CH]F                     409.0
C-H   [CH2]Oc1ccc(C2OC2C(F)F)cc1 + [H] (hydrogen atom)  408.9
C-H   COc1ccc([C]2OC2C(F)F)cc1 + [H] (hydrogen atom)    405.8
C-O   [CH3] (methyl radical) + [O]c1ccc(C2OC2C(F)F)cc1  271.8

## COc1ccc(C2OC2CC(C)=O)cc1

bond  radicals formed                                     bond dissociation enthalpy (kJ/mol)
C-H   COc1c[c]c(C2OC2CC(C)=O)cc1 + [H] (hydrogen atom)    473.5
C-H   COc1[c]cc(C2OC2CC(C)=O)cc1 + [H] (hydrogen atom)    470.7
C-C   COc1cc[c]cc1 + CC(=O)CC1[CH]O1                      466.5
C-H   COc1ccc(C2O[C]2CC(C)=O)cc1 + [H] (hydrogen atom)    426.9
C-O   C[O] (methoxy radical) + CC(=O)CC1OC1c1cc[c]cc1     426.5
C-H   [CH2]Oc1ccc(C2OC2CC(C)=O)cc1 + [H] (hydrogen atom)  408.1
C-H   COc1ccc([C]2OC2CC(C)=O)cc1 + [H] (hydrogen atom)    405.3
C-H   [CH2]C(=O)CC1OC1c1ccc(OC)cc1 + [H] (hydrogen atom)  404.2
C-H   COc1ccc(C2OC2[CH]C(C)=O)cc1 + [H] (hydrogen atom)   381.9
C-C   COc1ccc(C2[CH]O2)cc1 + [CH2]C(C)=O                  377.0
C-C   COc1ccc(C2OC2C[C]=O)cc1 + [CH3] (methyl radical)    357.6
C-C   [CH2]C1OC1c1ccc(OC)cc1 + C[C]=O (acetyl radical)    337.9
C-O   [CH3] (methyl radical) + CC(=O)CC1OC1c1ccc([O])cc1  269.1

## COc1ccc(C2OC2S(C)(=O)=O)cc1

bond  radicals formed                                        bond dissociation enthalpy (kJ/mol)
C-H   COc1c[c]c(C2OC2S(C)(=O)=O)cc1 + [H] (hydrogen atom)    473.8
C-H   COc1[c]cc(C2OC2S(C)(=O)=O)cc1 + [H] (hydrogen atom)    472.5
C-C   COc1cc[c]cc1 + CS(=O)(=O)C1[CH]O1                      472.1
C-H   [CH2]S(=O)(=O)C1OC1c1ccc(OC)cc1 + [H] (hydrogen atom)  437.8
C-H   COc1ccc(C2O[C]2S(C)(=O)=O)cc1 + [H] (hydrogen atom)    433.9
C-O   C[O] (methoxy radical) + CS(=O)(=O)C1OC1c1cc[c]cc1     428.8
C-H   COc1ccc([C]2OC2S(C)(=O)=O)cc1 + [H] (hydrogen atom)    412.0
C-H   [CH2]Oc1ccc(C2OC2S(C)(=O)=O)cc1 + [H] (hydrogen atom)  409.9
C-S   COc1ccc(C2[CH]O2)cc1 + C[S](=O)=O                      309.3
C-S   COc1ccc(C2OC2[S](=O)=O)cc1 + [CH3] (methyl radical)    303.6
C-O   [CH3] (methyl radical) + CS(=O)(=O)C1OC1c1ccc([O])cc1  274.6

## COc1ccc(C2OC2S(C)=O)cc1

bond  radicals formed                                    bond dissociation enthalpy (kJ/mol)
C-H   COc1c[c]c(C2OC2S(C)=O)cc1 + [H] (hydrogen atom)    474.6
C-C   COc1cc[c]cc1 + CS(=O)C1[CH]O1                      474.3
C-H   COc1[c]cc(C2OC2S(C)=O)cc1 + [H] (hydrogen atom)    471.9
C-O   C[O] (methoxy radical) + CS(=O)C1OC1c1cc[c]cc1     431.5
C-H   [CH2]S(=O)C1OC1c1ccc(OC)cc1 + [H] (hydrogen atom)  430.3
C-H   COc1ccc(C2O[C]2S(C)=O)cc1 + [H] (hydrogen atom)    428.6
C-H   COc1ccc([C]2OC2S(C)=O)cc1 + [H] (hydrogen atom)    413.4
C-H   [CH2]Oc1ccc(C2OC2S(C)=O)cc1 + [H] (hydrogen atom)  412.5
C-O   [CH3] (methyl radical) + CS(=O)C1OC1c1ccc([O])cc1  276.5
C-S   COc1ccc(C2[CH]O2)cc1 + C[S]=O                      240.5
C-S   COc1ccc(C2OC2[S]=O)cc1 + [CH3] (methyl radical)    237.2

## CP(C)C1OC1CC(=O)O

bond  radicals formed                              bond dissociation enthalpy (kJ/mol)
O-H   CP(C)C1OC1CC([O])=O + [H] (hydrogen atom)    461.2
C-O   CP(C)C1OC1C[C]=O + [OH] (hydroxyl radical)   460.2
C-H   CP(C)C1O[C]1CC(=O)O + [H] (hydrogen atom)    430.7
C-H   [CH2]P(C)C1OC1CC(=O)O + [H] (hydrogen atom)  412.1
C-H   CP(C)[C]1OC1CC(=O)O + [H] (hydrogen atom)    406.4
C-H   CP(C)C1OC1[CH]C(=O)O + [H] (hydrogen atom)   387.6
C-C   CP(C)C1[CH]O1 + [CH2]C(=O)O                  382.9
C-C   [CH2]C1OC1P(C)C + O=[C]O                     376.2
C-P   C[P]C + O=C(O)CC1[CH]O1                      325.8
C-P   [CH3] (methyl radical) + C[P]C1OC1CC(=O)O    312.4

## CP(C)C1OC1N

bond  radicals formed                        bond dissociation enthalpy (kJ/mol)
C-H   CP(C)C1O[C]1N + [H] (hydrogen atom)    426.5
N-H   CP(C)C1OC1[NH] + [H] (hydrogen atom)   420.4
C-H   [CH2]P(C)C1OC1N + [H] (hydrogen atom)  411.0
C-N   CP(C)C1[CH]O1 + [NH2] (amino radical)  406.6
C-H   CP(C)[C]1OC1N + [H] (hydrogen atom)    400.8
C-P   [CH3] (methyl radical) + C[P]C1OC1N    315.6
C-P   C[P]C + NC1[CH]O1                      315.5

## CP(C)C1OC1c1ccc(C#N)cc1

bond  radicals formed                                    bond dissociation enthalpy (kJ/mol)
C-C   CP(C)C1OC1c1cc[c]cc1 + [C]#N                       560.6
C-H   CP(C)C1OC1c1c[c]c(C#N)cc1 + [H] (hydrogen atom)    478.8
C-H   CP(C)C1OC1c1[c]cc(C#N)cc1 + [H] (hydrogen atom)    477.5
C-C   CP(C)C1[CH]O1 + N#Cc1cc[c]cc1                      460.4
C-H   [CH2]P(C)C1OC1c1ccc(C#N)cc1 + [H] (hydrogen atom)  413.6
C-H   CP(C)[C]1OC1c1ccc(C#N)cc1 + [H] (hydrogen atom)    408.1
C-H   CP(C)C1O[C]1c1ccc(C#N)cc1 + [H] (hydrogen atom)    391.3
C-P   C[P]C + N#Cc1ccc(C2[CH]O2)cc1                      326.3
C-P   [CH3] (methyl radical) + C[P]C1OC1c1ccc(C#N)cc1    314.1

## CS(=O)(=O)C1OC1S

bond  radicals formed                               bond dissociation enthalpy (kJ/mol)
C-H   [CH2]S(=O)(=O)C1OC1S + [H] (hydrogen atom)    438.3
C-H   CS(=O)(=O)[C]1OC1S + [H] (hydrogen atom)      428.7
C-H   CS(=O)(=O)C1O[C]1S + [H] (hydrogen atom)      428.5
S-H   CS(=O)(=O)C1OC1[S] + [H] (hydrogen atom)      364.1
C-S   CS(=O)(=O)C1[CH]O1 + [SH] (sulfanyl radical)  336.2
C-S   [CH3] (methyl radical) + O=[S](=O)C1OC1S      307.1
C-S   C[S](=O)=O + SC1[CH]O1                        304.4